Interaction energies of C=C=CCCN and O (water), N···H, calculated (gas phase, molecules kept rigid in the shapes that they have in contact, zero with the same shapes far apart, from a machine-learned potential, ±0.4 kJ/mol)

distance (Å): interaction energy (kJ/mol)
- 1.53: -11
- 1.73: -30
- 1.93: -33
- 2.13: -31
- 2.33: -27
- 2.63: -20
- 2.93: -15
- 3.43: -9
- 3.93: -5
- 4.93: -2
- 5.93: -1
- 7.93: 0